## Computed tautomers (gas phase, 298.15 K, from a machine-learned potential, ±0.6 kcal/mol)

tautomer A: tautomer B, ΔH (A to B) (kcal/mol), ΔG (A to B) (kcal/mol)
- C=C(O)c1cccc(CCN)c1: CC(=O)c1cccc(CCN)c1, -12.6, -13.0
- C=C(O)c1cccc(CCS(C)(=O)=O)c1: CC(=O)c1cccc(CCS(C)(=O)=O)c1, -12.1, -12.4